Calculated positions (Å), a relaxed molecule. Atoms in no particular order

atom x y z
H1 -1.048 -1.510 2.680
C2 0.314 -0.345 1.331
H3 -0.206 2.257 0.562
O4 -1.573 -1.716 1.893
F5 0.627 -3.084 0.668
F6 -1.286 -3.247 -0.307
O7 0.499 -0.322 2.528
H8 1.953 0.906 0.923
F9 0.239 -1.985 -1.150
H10 -0.452 0.448 -1.937
H11 -1.507 1.876 -1.530
C12 -0.538 1.408 -1.450
C13 0.676 2.294 -1.454
H14 0.529 3.358 -1.535
C15 1.104 0.504 0.373
C16 -0.309 -2.405 0.003
C17 -0.837 -1.228 0.821
H18 1.567 1.918 -1.936
H19 1.474 -0.108 -0.449
C20 0.247 1.619 -0.184
H21 -1.471 -0.641 0.151

Bonds of each atom but hydrogen, with their lengths:
C2: O7 1.211, C15 1.504, C17 1.538
O4: H1 0.968, C17 1.389
F5: C16 1.334
F6: C16 1.326
O7: C2 1.211
F9: C16 1.344
C12: H10 1.080, H11 1.079, C13 1.503, C20 1.504
C13: C12 1.503, H14 1.077, H18 1.081, C20 1.501
C15: C2 1.504, H8 1.089, H19 1.090, C20 1.513
C16: F5 1.334, F6 1.326, F9 1.344, C17 1.527
C17: C2 1.538, O4 1.389, C16 1.527, H21 1.093
C20: H3 1.081, C12 1.504, C13 1.501, C15 1.513

Double bond: C2=O7

SMILES: O=C(CC1CC1)[C@H](O)C(F)(F)F

Atoms in the order of the SMILES: O7, C2, C15, C20, C12, C13, C17, O4, C16, F9, F6, F5